Vibrations of C#C/C=C/C=C\c1ccccc1, C12H10 (calculated, gas phase, harmonic):

Harmonic vibrations (cm^-1): 37, 58, 108, 133, 169, 218, 266, 314, 389, 415, 454, 504, 531, 552, 614, 626, 653, 689, 712, 745, 788, 828, 862, 866, 940, 972, 992, 1005, 1014, 1018, 1026, 1049, 1098, 1111, 1173, 1201, 1215, 1247, 1288, 1322, 1331, 1358, 1443, 1480, 1531, 1616, 1632, 1652, 1672, 2152, 3147, 3161, 3166, 3176, 3183, 3189, 3194, 3201, 3210, 3463
Zero-point energy: 462 kJ/mol
Entropy at 298.15 K (vibrations below 60 cm^-1 counted as 60): 432.1 J/(mol K)
Rotational constants (GHz): 1.961, 0.438, 0.375